**Calculated conformers of NS(=O)(=O)c1ccccc1/C=C/[C@H]1CCO[C@@H]2CCCS[C@@H]12 (isolated molecules, atoms numbered as in the SMILES, hydrogens last, machine-learned potential, ±0.1 kcal/mol)**

conformer: shape | energy above the lowest (kcal/mol)
- 1: H23-N1-S2-O3 154°; N1-S2-C5-C6 -108°; C9-C10-C11-C12 49°; C11-C12-C13-C14 126°; C12 on C13 axial; C18 on C17 equatorial; S21 on C22 equatorial; O16 on C17 equatorial; C13 on C22 equatorial | 0.00
- 2: H23-N1-S2-O3 -18°; N1-S2-C5-C6 -116°; C9-C10-C11-C12 -38°; C11-C12-C13-C14 106°; C12 on C13 axial; C18 on C17 equatorial; S21 on C22 equatorial; O16 on C17 equatorial; C13 on C22 equatorial | 1.56
- 3: H23-N1-S2-O3 130°; N1-S2-C5-C6 -2°; C9-C10-C11-C12 29°; C11-C12-C13-C14 2°; C12 on C13 axial; C18 on C17 equatorial; S21 on C22 equatorial; O16 on C17 equatorial; C13 on C22 equatorial | 2.96
- 4: H23-N1-S2-O3 123°; N1-S2-C5-C6 11°; C9-C10-C11-C12 100°; C11-C12-C13-C14 -118°; C12 on C13 axial; C18 on C17 equatorial; S21 on C22 equatorial; O16 on C17 equatorial; C13 on C22 equatorial | 5.57